**Enthalpies of homolysis (calculated, gas phase, 298.15 K, some bonds left out, ±0.5 kcal/mol)**

**NCC(=O)C=C(O)Cc1ccccc1**

bond	radicals formed	enthalpy of homolysis (kcal/mol)
C-H	N[CH]C(=O)C=C(O)Cc1ccccc1 + [H]	75.3
C-N	[NH2] + [CH2]C(=O)C=C(O)Cc1ccccc1	80.2
C-C	[CH2]N + O=[C]C=C(O)Cc1ccccc1	81.7
C-H	NCC(=O)C=C(O)[CH]c1ccccc1 + [H]	84.6
C-C	[CH2]C(O)=CC(=O)CN + [c]1ccccc1	92.0
O-H	NCC(=O)C=C([O])Cc1ccccc1 + [H]	95.5
N-H	[NH]CC(=O)C=C(O)Cc1ccccc1 + [H]	100.2
C-C	NC[C]=O + [CH]=C(O)Cc1ccccc1	109.4
C-H	NCC(=O)C=C(O)Cc1c[c]ccc1 + [H]	112.7
C-H	NCC(=O)C=C(O)Cc1[c]cccc1 + [H]	112.8
C-H	NCC(=O)C=C(O)Cc1cc[c]cc1 + [H]	113.0
C-H	NCC(=O)[C]=C(O)Cc1ccccc1 + [H]	116.7
C-O	NCC(=O)C=[C]Cc1ccccc1 + [OH]	119.7

**NCc1nc(C(N)=O)c[nH]1**

bond	radicals formed	enthalpy of homolysis (kcal/mol)
C-N	[NH2] + [CH2]c1nc(C(N)=O)c[nH]1	75.6
C-H	N[CH]c1nc(C(N)=O)c[nH]1 + [H]	84.7
N-H	NCC1=NC(C(N)=O)=C[N]1 + [H]	97.4
N-H	[NH]Cc1nc(C(N)=O)c[nH]1 + [H]	100.1
C-N	NCc1nc([C]=O)c[nH]1 + [NH2]	102.7
C-C	[CH2]N + NC(=O)c1c[nH][c]n1	104.4
C-C	NCc1n[c]c[nH]1 + N[C]=O	110.8
N-H	[NH]C(=O)c1c[nH]c(CN)n1 + [H]	115.1
C-H	NCc1nc(C(N)=O)[c][nH]1 + [H]	121.9

**[N-]=[N+]=NC(=O)Cc1ccc(Cl)cc1**

bond	radicals formed	enthalpy of homolysis (kcal/mol)
C-C	[N-]=[N+]=N[C]=O + [CH2]c1ccc(Cl)cc1	76.7
C-N	[N]=[N+]=[N-] + O=[C]Cc1ccc(Cl)cc1	78.3
C-H	[N-]=[N+]=NC(=O)[CH]c1ccc(Cl)cc1 + [H]	85.4
C-Cl	[N-]=[N+]=NC(=O)Cc1cc[c]cc1 + [Cl]	97.0
C-C	[CH2]C(=O)N=[N+]=[N-] + Clc1cc[c]cc1	97.9
C-H	[N-]=[N+]=NC(=O)Cc1[c]cc(Cl)cc1 + [H]	113.3
C-H	[N-]=[N+]=NC(=O)Cc1c[c]c(Cl)cc1 + [H]	114.6

**COc1ccnc(Br)c1**

bond	radicals formed	enthalpy of homolysis (kcal/mol)
C-O	[CH3] + [O]c1ccnc(Br)c1	73.6
C-Br	COc1c[c]ncc1 + [Br]	77.5
C-H	[CH2]Oc1ccnc(Br)c1 + [H]	98.9
C-O	C[O] + Brc1c[c]ccn1	103.7
C-H	COc1c[c]nc(Br)c1 + [H]	108.4
C-H	COc1[c]c(Br)ncc1 + [H]	114.2
C-H	COc1[c]cnc(Br)c1 + [H]	114.4

**Cc1cccc(NC(=O)Cc2ccccc2)c1**

bond	radicals formed	enthalpy of homolysis (kcal/mol)
C-C	Cc1cccc(N[C]=O)c1 + [CH2]c1ccccc1	76.4
C-N	Cc1cccc([NH])c1 + O=[C]Cc1ccccc1	85.2
C-H	Cc1cccc(NC(=O)[CH]c2ccccc2)c1 + [H]	86.2
C-H	[CH2]c1cccc(NC(=O)Cc2ccccc2)c1 + [H]	89.8
N-H	Cc1cccc([N]C(=O)Cc2ccccc2)c1 + [H]	98.2
C-C	[CH2]C(=O)Nc1cccc(C)c1 + [c]1ccccc1	100.1
C-C	[CH3] + O=C(Cc1ccccc1)Nc1c[c]ccc1	103.2
C-N	Cc1c[c]ccc1 + [NH]C(=O)Cc1ccccc1	111.6
C-H	Cc1c[c]cc(NC(=O)Cc2ccccc2)c1 + [H]	112.5
C-H	Cc1cccc(NC(=O)Cc2c[c]ccc2)c1 + [H]	112.7
C-H	Cc1cccc(NC(=O)Cc2[c]cccc2)c1 + [H]	112.9
C-H	Cc1cccc(NC(=O)Cc2cc[c]cc2)c1 + [H]	113.0
C-H	Cc1[c]ccc(NC(=O)Cc2ccccc2)c1 + [H]	113.3
C-H	Cc1[c]c(NC(=O)Cc2ccccc2)ccc1 + [H]	113.3
C-H	Cc1cc[c]c(NC(=O)Cc2ccccc2)c1 + [H]	113.5

**CC(=O)ON=CC1CC1**

bond	radicals formed	enthalpy of homolysis (kcal/mol)
N-O	CC([O])=O + [N]=CC1CC1	50.9
C-O	C[C]=O + [O]N=CC1CC1	73.9
C-C	[CH3] + O=[C]ON=CC1CC1	91.8
C-H	CC(=O)ON=C[C]1CC1 + [H]	97.6
C-H	[CH2]C(=O)ON=CC1CC1 + [H]	98.7
C-C	[CH]=NOC(C)=O + [CH]1CC1	107.6
C-H	CC(=O)ON=CC1[CH]C1 + [H]	109.5

**CC(=O)ON=CCC#N**

bond	radicals formed	enthalpy of homolysis (kcal/mol)
N-O	CC([O])=O + [N]=CCC#N	51.2
C-O	C[C]=O + N#CCC=N[O]	73.3
C-H	CC(=O)ON=C[CH]C#N + [H]	83.0
C-C	[CH]=NOC(C)=O + [CH2]C#N	87.5
C-C	[CH3] + N#CCC=NO[C]=O	93.5
C-H	[CH2]C(=O)ON=CCC#N + [H]	98.9
C-C	[CH2]C=NOC(C)=O + [C]#N	104.2
C-H	CC(=O)ON=[C]CC#N + [H]	106.2

**CC#CC(Cc1ccc([N+](=O)[O-])cc1)=NC**

bond	radicals formed	enthalpy of homolysis (kcal/mol)
C-N	CC#CC(Cc1cc[c]cc1)=NC + O=[N+][O-]	74.4
C-C	CC#C[C]=NC + [CH2]c1ccc([N+](=O)[O-])cc1	74.5
C-N	CC#CC(=[N])Cc1ccc([N+](=O)[O-])cc1 + [CH3]	77.8
C-H	[CH2]N=C(C#CC)Cc1ccc([N+](=O)[O-])cc1 + [H]	84.9
C-H	CC#CC([CH]c1ccc([N+](=O)[O-])cc1)=NC + [H]	88.4
C-H	[CH2]C#CC(Cc1ccc([N+](=O)[O-])cc1)=NC + [H]	89.5
C-C	[CH2]C(C#CC)=NC + O=[N+]([O-])c1cc[c]cc1	94.7
C-H	CC#CC(Cc1[c]cc([N+](=O)[O-])cc1)=NC + [H]	113.6
C-H	CC#CC(Cc1c[c]c([N+](=O)[O-])cc1)=NC + [H]	115.4
C-C	[C]#CC + CN=[C]Cc1ccc([N+](=O)[O-])cc1	124.7
C-C	[CH3] + [C]#CC(Cc1ccc([N+](=O)[O-])cc1)=NC	126.5